Geometry, computed (isolated molecules, Å, at the energy minimum)

C=C(C)C=C=Cc1ccncc1, C11H11N:

Rotational constants (GHz): 2.580, 0.403, 0.383

23
C11H11N
N -2.18 1.35 3.31
C -1.03 1.13 1.20
C 1.47 0.24 -1.55
C -0.07 0.29 1.77
C 0.89 -0.52 -2.65
H -0.39 -2.15 -3.20
C 1.26 -0.02 -0.28
H 0.75 -0.73 -4.75
C 1.04 -0.28 0.99
H 0.51 -0.66 3.61
H -2.80 2.28 1.58
C 1.17 -0.19 -3.92
H -0.86 -1.33 -1.70
C -2.05 1.63 2.00
H 1.82 0.65 -4.14
C -0.01 -1.67 -2.30
H -0.98 1.40 0.16
H -1.37 0.32 4.89
H 2.11 1.08 -1.81
C -0.20 -0.01 3.12
H 0.52 -2.41 -1.70
C -1.26 0.54 3.84
H 1.70 -0.95 1.52

C=C=CC(C)(C)C, C7H12:

Rotational constants (GHz): 4.403, 1.604, 1.595

19
C7H12
C -0.22 -1.60 1.01
C 0.28 -0.29 0.41
H 1.98 -0.17 1.75
H 2.16 0.79 0.26
H -0.96 2.24 -2.89
C -0.46 0.88 1.04
H -1.54 0.81 0.87
H 0.55 -1.15 -1.62
H -0.04 -1.62 2.09
H -2.44 1.17 -2.63
H -0.29 0.90 2.12
C 1.78 -0.15 0.67
H -1.29 -1.72 0.85
H -0.12 1.83 0.62
H 2.33 -0.97 0.21
C 0.06 -0.34 -1.09
C -1.39 1.34 -2.47
C -0.66 0.50 -1.78
H 0.29 -2.46 0.57

C=C=CC(C)=O, C5H6O:

Rotational constants (GHz): 8.522, 2.235, 1.812

12
C5H6O
C 2.09 -0.26 -0.88
H -1.15 0.93 -1.04
O -2.08 -0.71 1.42
C 0.06 -1.08 0.56
H 2.15 -0.50 -1.93
H -2.23 1.51 0.26
H 2.89 0.33 -0.44
H -0.46 1.71 0.37
C 1.08 -0.67 -0.16
H 0.09 -2.03 1.07
C -1.27 1.06 0.04
C -1.18 -0.28 0.73

C=C=CC(C)C, C6H10:

Rotational constants (GHz): 6.892, 2.137, 1.821

16
C6H10
H 2.99 1.54 0.59
H -2.10 1.09 -0.55
C -1.41 -1.08 0.97
H -1.08 -0.54 1.86
C -0.71 -0.53 -0.27
H 3.08 1.32 -1.25
H 1.08 -1.82 -0.04
C -1.03 0.95 -0.47
H -1.17 -2.13 1.12
H -0.55 1.34 -1.36
H -0.67 1.53 0.38
H -1.08 -1.08 -1.14
C 1.71 0.12 -0.24
C 2.64 1.04 -0.30
H -2.49 -0.98 0.88
C 0.78 -0.79 -0.18